Conformers, computed (gas phase, atoms numbered as in the SMILES, hydrogens last, ±0.4 kJ/mol):

CCOCO[C@H]1C[C@H](N)[C@@]1(/C=N/O)C(C)=O:

conformer: shape | energy above the lowest (kJ/mol)
1: C1-C2-O3-C4 -85°; C2-O3-C4-O5 -70°; O3-C4-O5-C6 -68°; C4-O5-C6-C7 92°; C7-C8-N9-H28 -179° | 0.00
2: C1-C2-O3-C4 100°; C2-O3-C4-O5 -67°; O3-C4-O5-C6 -70°; C4-O5-C6-C7 160°; C7-C8-N9-H28 -47°; hydrogen bond N9-H···N12 2.26 Å | 3.31
3: C1-C2-O3-C4 -169°; C2-O3-C4-O5 -66°; O3-C4-O5-C6 -180°; C4-O5-C6-C7 83°; C7-C8-N9-H28 -180° | 4.98
4: C1-C2-O3-C4 176°; C2-O3-C4-O5 70°; O3-C4-O5-C6 -175°; C4-O5-C6-C7 75°; C7-C8-N9-H28 75° | 7.95
5: C1-C2-O3-C4 90°; C2-O3-C4-O5 76°; O3-C4-O5-C6 67°; C4-O5-C6-C7 136°; C7-C8-N9-H28 -42° | 8.74

CCOCO[C@H]1C[C@@H](N)[C@]1(/C=N/O)C(C)=O:

1: C1-C2-O3-C4 179°; C2-O3-C4-O5 -70°; O3-C4-O5-C6 -65°; C4-O5-C6-C7 97°; C7-C8-N9-H28 -65° | 0.00
2: C1-C2-O3-C4 177°; C2-O3-C4-O5 -70°; O3-C4-O5-C6 -65°; C4-O5-C6-C7 93°; C7-C8-N9-H28 -59° | 0.07
3: C1-C2-O3-C4 -76°; C2-O3-C4-O5 83°; O3-C4-O5-C6 66°; C4-O5-C6-C7 66°; C7-C8-N9-H28 172° | 0.59
4: C1-C2-O3-C4 174°; C2-O3-C4-O5 69°; O3-C4-O5-C6 -178°; C4-O5-C6-C7 175°; C7-C8-N9-H28 63° | 0.64
5: C1-C2-O3-C4 -85°; C2-O3-C4-O5 -69°; O3-C4-O5-C6 -64°; C4-O5-C6-C7 83°; C7-C8-N9-H28 66°; hydrogen bond N9-H···N12 2.22 Å | 3.56

CC(=O)N[C@H]1CC[C@H]1[SiH3]:

1: C1-C2-N4-C5 -180°; C2-N4-C5-C6 176° | 0.00
2: C1-C2-N4-C5 -179°; C2-N4-C5-C6 -174° | 5.44
3: C1-C2-N4-C5 175°; C2-N4-C5-C6 72° | 6.45
4: C1-C2-N4-C5 -4°; C2-N4-C5-C6 174° | 9.07

COc1nccnc1C(=O)OCC(C)(C)O:

1: C1-O2-C3-N4 2°; N7-C8-C9-O10 -50°; C8-C9-O11-C12 169°; C9-O11-C12-C13 -143°; O11-C12-C13-C14 -64° | 0.00
2: C1-O2-C3-N4 2°; N7-C8-C9-O10 -47°; C8-C9-O11-C12 170°; C9-O11-C12-C13 -99°; O11-C12-C13-C14 70° | 0.09
3: C1-O2-C3-N4 -1°; N7-C8-C9-O10 130°; C8-C9-O11-C12 169°; C9-O11-C12-C13 -105°; O11-C12-C13-C14 -172° | 2.71
4: C1-O2-C3-N4 2°; N7-C8-C9-O10 -142°; C8-C9-O11-C12 -173°; C9-O11-C12-C13 164°; O11-C12-C13-C14 63° | 3.54

CC(=O)c1cc(F)nc(NC#C[C@H]2C[C@H](Br)CN2)n1:

1: C1-C2-C4-C5 178°; N8-C9-N10-C11 178° | 0.00
2: C1-C2-C4-C5 179°; N8-C9-N10-C11 -179° | 0.07
3: C1-C2-C4-C5 179°; N8-C9-N10-C11 0° | 4.82
4: C1-C2-C4-C5 178°; N8-C9-N10-C11 0° | 5.82

CC(=O)c1cc(F)nc(NC#C[C@H]2C[C@@H](Br)CN2)n1:

1: C1-C2-C4-C5 -179°; N8-C9-N10-C11 -178° | 0.00
2: C1-C2-C4-C5 -179°; N8-C9-N10-C11 179° | 2.30
3: C1-C2-C4-C5 -180°; N8-C9-N10-C11 180° | 3.98
4: C1-C2-C4-C5 -178°; N8-C9-N10-C11 180° | 4.57
5: C1-C2-C4-C5 -180°; N8-C9-N10-C11 0° | 4.64